Tautomers, computed (gas phase, 298.15 K, machine-learned potential, ±2 kJ/mol)

tautomer A: tautomer B; ΔH (A to B) (kJ/mol); ΔG (A to B) (kJ/mol)
- CS(=O)(=O)CS(=O)(=O)NCC=O: CS(=O)(=O)CS(=O)(=O)NC=CO; 15; 16
- CS(=O)(=O)CS(=O)(=O)NC[N+](=O)[O-]: CS(=O)(=O)CS(=O)(=O)NC=[N+]([O-])O; 57; 55